Calculated bond lengths and angles of CC(C)/C=C\c1cccc(C(F)(F)F)c1 (isolated molecules, atoms numbered as in the SMILES, hydrogens last):

bond	length (Å)
C1-C2	1.528
C2-C3	1.528
C2-C4	1.499
C4=C5	1.340
C5-C6	1.473
C6:C7	1.398
C7:C8	1.388
C8:C9	1.389
C9:C10	1.390
C10-C11	1.500
C11-F12	1.338
C11-F13	1.342
C11-F14	1.338
C10:C15	1.389
C15:C6	1.397

angle	value (degrees)
C1-C2-C3	110.3
C1-C2-C4	109.6
C3-C2-C4	110.6
C2-C4-C5	128.3
C4-C5-C6	127.2
C5-C6-C7	119.2
C5-C6-C15	122.5
C7-C6-C15	118.3
C6-C7-C8	121.2
C7-C8-C9	120.2
C8-C9-C10	119.0
C9-C10-C11	119.5
C9-C10-C15	121.0
C11-C10-C15	119.5